## Computed conformers of CCOc1ccc([N+](=O)[O-])s1 (isolated molecules, atoms numbered as in the SMILES, hydrogens last, ±0.1 kcal/mol)

conformer	shape	energy above the lowest (kcal/mol)
1	C1-C2-O3-C4 179°; C2-O3-C4-C5 0°; C6-C7-N8-O9 0°	0.00
2	C1-C2-O3-C4 180°; C2-O3-C4-C5 180°; C6-C7-N8-O9 0°	0.22
3	C1-C2-O3-C4 -79°; C2-O3-C4-C5 -3°; C6-C7-N8-O9 -1°	1.06
4	C1-C2-O3-C4 80°; C2-O3-C4-C5 -172°; C6-C7-N8-O9 179°	1.16